Electron affinities of radicals (computed, isolated molecules, 298.15 K, machine-learned potential, ±2 kJ/mol)

{"radical": "C#Cc1cc([O])cc(Br)c1", "anion": "C#Cc1cc([O-])cc(Br)c1", "electron_affinity_kj_per_mol": 280.4}
{"radical": "[C]#Cc1cc(O)cc(Br)c1", "anion": "[C-]#Cc1cc(O)cc(Br)c1", "electron_affinity_kj_per_mol": 337.7}